**Torsional energies of C#CCC(=O)[C@@H]1CO1 (computed, isolated molecules, the rest relaxed at each angle, atoms numbered as in the SMILES, hydrogens last, from a machine-learned potential, ±0.1 kcal/mol)**

| C3-C4-C6-C7 angle (degrees) | torsional energy (kcal/mol) |
| --- | --- |
| -150 | 0.4 |
| -120 | 0.7 |
| -90 | 2.5 |
| -60 | 5.2 |
| -30 | 4.9 |
| 0 | 2.9 |
| 30 | 1.4 |
| 60 | 0.0 |
| 90 | 1.0 |
| 120 | 2.0 |
| 150 | 1.7 |
| 180 | 1.1 |